# Bond strengths (calculated, isolated molecules, 298.15 K, ±0.5 kcal/mol)

## C1=CN(C2CC2)C=CN1

bond,radicals formed,bond dissociation enthalpy (kcal/mol)
C-N,C1=CNC=C[N]1 + [CH]1CC1,57.9
C-H,[C]1=CN(C2CC2)C=CN1 + [H],99.8
C-H,[C]1=CNC=CN1C1CC1 + [H],99.3
C-H,C1=CN([C]2CC2)C=CN1 + [H],96.8
C-H,[CH]1CC1N1C=CNC=C1 + [H],109.5
N-H,C1=CN(C2CC2)C=C[N]1 + [H],62.5

## C1=CN(C2CO2)C=CN1

bond,radicals formed,bond dissociation enthalpy (kcal/mol)
C-N,C1=CNC=C[N]1 + [CH]1CO1,55.4
C-H,[C]1=CN(C2CO2)C=CN1 + [H],99.6
C-H,[C]1=CNC=CN1C1CO1 + [H],97.6
C-H,C1=CN([C]2CO2)C=CN1 + [H],97.0
C-H,[CH]1OC1N1C=CNC=C1 + [H],101.0
N-H,C1=CN(C2CO2)C=C[N]1 + [H],63.7

## CC#CN1C=CNC=C1

bond,radicals formed,bond dissociation enthalpy (kcal/mol)
C-C,[CH3] + [C]#CN1C=CNC=C1,96.7
C-N,[C]#CC + C1=CNC=C[N]1,78.3
C-H,[CH2]C#CN1C=CNC=C1 + [H],87.0
C-H,CC#CN1[C]=CNC=C1 + [H],102.8
C-H,CC#CN1C=[C]NC=C1 + [H],100.4
N-H,CC#CN1C=C[N]C=C1 + [H],63.0

## CC(=O)N1C=CNC=C1

bond,radicals formed,bond dissociation enthalpy (kcal/mol)
C-C,[CH3] + O=[C]N1C=CNC=C1,88.3
C-N,C[C]=O + C1=CNC=C[N]1,59.7
C-H,[CH2]C(=O)N1C=CNC=C1 + [H],97.5
C-H,CC(=O)N1[C]=CNC=C1 + [H],104.0
C-H,CC(=O)N1C=[C]NC=C1 + [H],105.1
N-H,CC(=O)N1C=C[N]C=C1 + [H],66.9